# Conformers (calculated, isolated molecules, atoms numbered as in the SMILES, hydrogens last, ±0.1 kcal/mol)

## C#C[C@H]1CO[C@H](C(C)C)C1

conformer: shape; relative energy (kcal/mol)
1: O5-C6-C7-C8 180°; 0.00
2: O5-C6-C7-C8 -64°; 0.46
3: O5-C6-C7-C8 62°; 0.47
4: O5-C6-C7-C8 58°; 0.76
5: O5-C6-C7-C8 -60°; 1.41

## C#C[C@H]1CO[C@@H](C(C)C)C1

1: O5-C6-C7-C8 179°; 0.00
2: O5-C6-C7-C8 -59°; 0.50
3: O5-C6-C7-C8 58°; 0.54
4: O5-C6-C7-C8 -67°; 0.66
5: O5-C6-C7-C8 58°; 1.16

## C#C[C@H]1CO[C@@H](C(F)(F)F)C1

1: O5-C6-C7-F8 59°; 0.00
2: O5-C6-C7-F8 -57°; 2.05

18
C#C[C@H]1CO[C@@H](C(F)(F)F)C1 conformer 1, 0.00 kcal/mol
C 1.171 2.489 -2.119
C 0.769 1.924 -1.133
C 0.265 1.224 0.040
C -1.211 0.843 -0.049
O -1.373 -0.130 0.977
C -0.183 -0.890 1.069
C -0.434 -2.286 0.531
F -0.840 -2.266 -0.742
F -1.363 -2.926 1.239
F 0.691 -3.012 0.587
C 0.903 -0.153 0.274
H 1.530 2.991 -2.982
H 0.405 1.847 0.925
H -1.889 1.664 0.163
H -1.437 0.420 -1.030
H 0.070 -1.005 2.123
H 1.080 -0.637 -0.684
H 1.845 -0.098 0.811

18
C#C[C@H]1CO[C@@H](C(F)(F)F)C1 conformer 2, 2.05 kcal/mol
C -0.980 -2.511 -1.230
C -0.365 -1.902 -0.392
C 0.383 -1.158 0.618
C 1.650 -0.528 0.039
O 1.212 0.676 -0.571
C 0.202 1.230 0.245
C -0.835 1.863 -0.659
F -0.294 2.785 -1.454
F -1.768 2.472 0.091
F -1.455 0.973 -1.429
C -0.368 0.093 1.115
H -1.524 -3.038 -1.974
H 0.622 -1.823 1.448
H 2.132 -1.131 -0.725
H 2.361 -0.310 0.843
H 0.606 2.039 0.861
H -0.137 0.276 2.162
H -1.444 -0.007 1.013

## C#C[C@H]1CO[C@H](C2CC2)C1

1: O5-C6-C7-C8 153°; 0.00
2: O5-C6-C7-C8 -40°; 0.08
3: O5-C6-C7-C8 -39°; 0.52
4: O5-C6-C7-C8 83°; 0.56
5: O5-C6-C7-C8 -91°; 1.08

## C#C[C@H]1CO[C@@H](C2CC2)C1

1: O5-C6-C7-C8 39°; 0.00
2: O5-C6-C7-C8 -153°; 0.29
3: O5-C6-C7-C8 82°; 1.35

## C#C[C@H]1CO[C@H](C=[N+]=[N-])C1

1: O5-C6-C7-N8 90°; 0.00
2: O5-C6-C7-N8 -81°; 0.07
3: O5-C6-C7-N8 95°; 0.51
4: O5-C6-C7-N8 -76°; 0.63
5: O5-C6-C7-N8 -21°; 1.37

18
C#C[C@H]1CO[C@H](C=[N+]=[N-])C1 conformer 1, 0.00 kcal/mol
C -1.027 3.234 1.164
C -0.689 2.349 0.418
C -0.251 1.269 -0.457
C 1.241 0.922 -0.277
O 1.337 -0.449 -0.600
C 0.220 -1.056 0.063
C -0.023 -2.426 -0.441
N 0.571 -3.426 0.144
N 1.064 -4.293 0.687
C -0.945 -0.089 -0.191
H -1.332 4.014 1.815
H -0.421 1.564 -1.492
H 1.897 1.481 -0.939
H 1.537 1.097 0.762
H 0.443 -1.095 1.136
H -0.490 -2.645 -1.386
H -1.622 -0.046 0.659
H -1.511 -0.405 -1.065

18
C#C[C@H]1CO[C@H](C=[N+]=[N-])C1 conformer 2, 0.07 kcal/mol
C 1.484 -3.145 0.768
C 0.797 -2.255 0.332
C -0.040 -1.172 -0.165
C -1.147 -0.759 0.821
O -1.445 0.577 0.474
C -0.166 1.208 0.319
C -0.299 2.523 -0.357
N -0.406 2.554 -1.653
N -0.457 2.552 -2.789
C 0.708 0.162 -0.398
H 2.089 -3.933 1.141
H -0.511 -1.486 -1.096
H -0.771 -0.821 1.848
H -2.052 -1.352 0.730
H 0.241 1.395 1.318
H -0.527 3.442 0.151
H 0.790 0.371 -1.463
H 1.711 0.141 0.019

18
C#C[C@H]1CO[C@H](C=[N+]=[N-])C1 conformer 3, 0.51 kcal/mol
C -0.079 1.552 -2.771
C -0.316 1.486 -1.590
C -0.587 1.373 -0.158
C -1.694 0.352 0.140
O -1.054 -0.913 0.274
C 0.376 -0.747 0.298
C 1.001 -1.642 1.304
N 1.470 -2.793 0.920
N 1.911 -3.779 0.566
C 0.589 0.733 0.585
H 0.121 1.617 -3.811
H -0.841 2.354 0.241
H -2.434 0.297 -0.656
H -2.194 0.606 1.078
H 0.767 -0.997 -0.693
H 0.914 -1.503 2.368
H 0.491 0.918 1.655
H 1.559 1.087 0.248

18
C#C[C@H]1CO[C@H](C=[N+]=[N-])C1 conformer 4, 0.63 kcal/mol
C 0.942 2.398 -2.006
C 0.313 1.915 -1.099
C -0.437 1.297 -0.006
C -1.520 0.339 -0.521
O -0.896 -0.932 -0.674
C 0.422 -0.912 -0.091
C 0.731 -2.198 0.592
N 0.189 -2.436 1.750
N -0.278 -2.591 2.775
C 0.436 0.327 0.795
H 1.490 2.832 -2.806
H -0.869 2.075 0.622
H -1.932 0.653 -1.478
H -2.327 0.259 0.211
H 1.150 -0.795 -0.897
H 1.187 -3.043 0.108
H 1.442 0.697 0.973
H -0.043 0.116 1.752